Electron affinities of radicals (calculated, isolated molecules, 298.15 K, ±1.9 kJ/mol)

radical	anion	electron affinity (kJ/mol)
CCC=NCC[NH]	CCC=NCC[NH-]	90
CCCC=N[CH]C#N	CCCC=N[CH-]C#N	170
CCCC=N[CH]C(C)=O	CCCC=N[CH-]C(C)=O	174
[CH2]C(=O)CN=CCCC	[CH2-]C(=O)CN=CCCC	191
CCC=NCC[O]	CCC=NCC[O-]	194